Enthalpies of homolysis of CNc1nn[nH]n1 (calculated, gas phase, 298.15 K, machine-learned potential, ±0.4 kcal/mol)

bond: radicals formed, enthalpy of homolysis (kcal/mol)
C-N: [CH3] + [NH]c1nn[nH]n1, 78.9
C-N: C[NH] + [c]1nn[nH]n1, 113.0
C-H: [CH2]Nc1nn[nH]n1 + [H], 93.1
N-H: C[N]c1nn[nH]n1 + [H], 94.1
N-H: CNC1=N[N]N=N1 + [H], 93.1